Reaction enthalpies from bond strengths (calculated, isolated molecules, 298.15 K, bond dissociation enthalpies in kcal/mol, ±0.5 kcal/mol):

CC(C)(C)c1nc(F)c[nH]1 + ClCl → Cl + CC(C)(C)c1nc(F)c(Cl)[nH]1
Broken: H-C in CC(C)(C)c1nc(F)c[nH]1 122.1, Cl-Cl in ClCl 57.8
Formed: H-Cl in Cl 103.0, C-Cl in CC(C)(C)c1nc(F)c(Cl)[nH]1 101.6
ΔH = 179.9 - 204.6 = -24.7 kcal/mol